**Bond dissociation enthalpy by substituent (computed, gas phase, 298.15 K, machine-learned potential, ±0.5 kcal/mol)**

{"substituent": "methylsulfonyl", "molecule": "CS(=O)(=O)C1CC(=O)N([N+](=O)[O-])C1", "product": "CS(=O)(=O)C1[CH]N([N+](=O)[O-])C(=O)C1 + [H]", "bond_dissociation_enthalpy_kcal_per_mol": 93.7}
{"substituent": "methoxy", "molecule": "COC1CC(=O)N([N+](=O)[O-])C1", "product": "COC1[CH]N([N+](=O)[O-])C(=O)C1 + [H]", "bond_dissociation_enthalpy_kcal_per_mol": 95.3}
{"substituent": "trifluoromethyl", "molecule": "O=C1CC(C(F)(F)F)CN1[N+](=O)[O-]", "product": "O=C1CC(C(F)(F)F)[CH]N1[N+](=O)[O-] + [H]", "bond_dissociation_enthalpy_kcal_per_mol": 95.7}
{"substituent": "dimethylamino", "molecule": "CN(C)C1CC(=O)N([N+](=O)[O-])C1", "product": "CN(C)C1[CH]N([N+](=O)[O-])C(=O)C1 + [H]", "bond_dissociation_enthalpy_kcal_per_mol": 95.8}
{"substituent": "cyano", "molecule": "N#CC1CC(=O)N([N+](=O)[O-])C1", "product": "N#CC1[CH]N([N+](=O)[O-])C(=O)C1 + [H]", "bond_dissociation_enthalpy_kcal_per_mol": 97.0}